Isomers (calculated, gas phase, 298.15 K)

**C16H14O (±0.7 kcal/mol)**

{"isomer": "Cc1ccc(-c2cccc(/C=C/C=O)c2)cc1", "delta_h_relative_to_the_lowest_isomer_listed_kcal_per_mol": 0.0}
{"isomer": "Cc1ccc(/C=C/c2cccc(C=O)c2)cc1", "delta_h_relative_to_the_lowest_isomer_listed_kcal_per_mol": 0.4}
{"isomer": "C=CCC(=O)c1cccc(-c2ccccc2)c1", "delta_h_relative_to_the_lowest_isomer_listed_kcal_per_mol": 3.1}
{"isomer": "O=CC/C=C/c1cccc(-c2ccccc2)c1", "delta_h_relative_to_the_lowest_isomer_listed_kcal_per_mol": 6.3}
{"isomer": "C=C/C=C/c1cccc(Oc2ccccc2)c1", "delta_h_relative_to_the_lowest_isomer_listed_kcal_per_mol": 20.4}
{"isomer": "C(=C\\c1cccc([C@H]2CO2)c1)/c1ccccc1", "delta_h_relative_to_the_lowest_isomer_listed_kcal_per_mol": 26.9}

**C8H12O2S (±0.2 kcal/mol)**

{"isomer": "C[S@](=O)[C@H](C=O)/C=C/C1CC1", "delta_h_relative_to_the_lowest_isomer_listed_kcal_per_mol": 0.0}
{"isomer": "C[S@](=O)[C@H](C=O)/C=C\\C1CC1", "delta_h_relative_to_the_lowest_isomer_listed_kcal_per_mol": 0.3}
{"isomer": "C[S@](=O)[C@@H](C=O)/C=C/C1CC1", "delta_h_relative_to_the_lowest_isomer_listed_kcal_per_mol": 0.7}
{"isomer": "C[S@](=O)[C@@H](C=O)/C=C\\C1CC1", "delta_h_relative_to_the_lowest_isomer_listed_kcal_per_mol": 1.9}

**C9H7FN4O2 (±0.7 kcal/mol)**

{"isomer": "C#C[C@](c1ccon1)([C@@H](O)F)n1cncn1", "delta_h_relative_to_the_lowest_isomer_listed_kcal_per_mol": 0.0}
{"isomer": "Cc1nnnc2c(F)cc(C[N+](=O)[O-])cc12", "delta_h_relative_to_the_lowest_isomer_listed_kcal_per_mol": 13.8}

**C12H11NO2 (±0.2 kcal/mol)**

{"isomer": "C#C/C(O)=C/C(=O)Cc1ccc(N)cc1", "delta_h_relative_to_the_lowest_isomer_listed_kcal_per_mol": 0.0}
{"isomer": "C#C/C(O)=C\\C(=O)Cc1ccc(N)cc1", "delta_h_relative_to_the_lowest_isomer_listed_kcal_per_mol": 9.8}

**C11H14OSi (±0.2 kcal/mol)**

{"isomer": "C=CO[C@H](/C=C/[SiH3])c1ccccc1", "delta_h_relative_to_the_lowest_isomer_listed_kcal_per_mol": 0.0}
{"isomer": "C=CO[C@H](/C=C\\[SiH3])c1ccccc1", "delta_h_relative_to_the_lowest_isomer_listed_kcal_per_mol": 0.7}

**C7H6N2O2 (±0.5 kcal/mol)**

{"isomer": "C=Cc1nccc(C(=O)O)n1", "delta_h_relative_to_the_lowest_isomer_listed_kcal_per_mol": 0.0}
{"isomer": "C=Cc1ncc(C(=O)O)cn1", "delta_h_relative_to_the_lowest_isomer_listed_kcal_per_mol": 0.9}
{"isomer": "C=Cc1ccnc(C(=O)O)n1", "delta_h_relative_to_the_lowest_isomer_listed_kcal_per_mol": 3.4}
{"isomer": "C=Cc1cnc(C(=O)O)nc1", "delta_h_relative_to_the_lowest_isomer_listed_kcal_per_mol": 6.8}
{"isomer": "CC(=O)c1ccnc(C=O)n1", "delta_h_relative_to_the_lowest_isomer_listed_kcal_per_mol": 12.2}
{"isomer": "CC(=O)c1ncc(C=O)cn1", "delta_h_relative_to_the_lowest_isomer_listed_kcal_per_mol": 15.0}
{"isomer": "C=Cc1ccc(C(=O)O)nn1", "delta_h_relative_to_the_lowest_isomer_listed_kcal_per_mol": 22.3}
{"isomer": "CC(=O)c1ccc(C=O)nn1", "delta_h_relative_to_the_lowest_isomer_listed_kcal_per_mol": 30.7}
{"isomer": "C#Cc1coc(NC(C)=O)n1", "delta_h_relative_to_the_lowest_isomer_listed_kcal_per_mol": 38.6}
{"isomer": "C#Cc1nc(NC(C)=O)co1", "delta_h_relative_to_the_lowest_isomer_listed_kcal_per_mol": 39.0}
{"isomer": "C#Cc1cc(NC(C)=O)no1", "delta_h_relative_to_the_lowest_isomer_listed_kcal_per_mol": 62.1}
{"isomer": "C#Cc1onnc1C(=O)CC", "delta_h_relative_to_the_lowest_isomer_listed_kcal_per_mol": 83.3}

**C15H25NO3S (±0.3 kcal/mol)**

{"isomer": "CS(=O)(=O)[C@H]1CC[C@H]2CC[C@@]2(C(=O)C2CCC2)CCN1", "delta_h_relative_to_the_lowest_isomer_listed_kcal_per_mol": 0.0}
{"isomer": "CS(=O)(=O)[C@H]1CC[C@@H]2CC[C@@]2(C(=O)C2CCC2)CCN1", "delta_h_relative_to_the_lowest_isomer_listed_kcal_per_mol": 1.9}
{"isomer": "CS(=O)(=O)[C@H]1CC[C@@H]2CC[C@]2(C(=O)C2CCC2)CCN1", "delta_h_relative_to_the_lowest_isomer_listed_kcal_per_mol": 2.3}
{"isomer": "CS(=O)(=O)[C@H]1CC[C@H]2CC[C@]2(C(=O)C2CCC2)CCN1", "delta_h_relative_to_the_lowest_isomer_listed_kcal_per_mol": 2.4}

**C10H15Br (±0.5 kcal/mol)**

{"isomer": "C=C[C@H]1CC[C@]2(Br)CC[C@@H]2C1", "delta_h_relative_to_the_lowest_isomer_listed_kcal_per_mol": 0.0}
{"isomer": "CC(C)(C)/C=C/C=C/C=C\\Br", "delta_h_relative_to_the_lowest_isomer_listed_kcal_per_mol": 6.6}
{"isomer": "C#CC[C@H](Br)[C@@H]1CC[C@H](C)C1", "delta_h_relative_to_the_lowest_isomer_listed_kcal_per_mol": 13.1}